## Enthalpies of homolysis (calculated, isolated molecules, 298.15 K, some bonds left out, ±0.6 kcal/mol)

### COC1OCOCC1F

bond: radicals formed; enthalpy of homolysis (kcal/mol)
C-H: COC1OCOC[C]1F + hydrogen atom ([H]); 102.1
C-H: [CH2]OC1OCOCC1F + hydrogen atom ([H]); 97.6
C-H: COC1O[CH]OCC1F + hydrogen atom ([H]); 96.7
C-H: COC1OCO[CH]C1F + hydrogen atom ([H]); 96.3
C-H: CO[C]1OCOCC1F + hydrogen atom ([H]); 95.9
C-O: methyl radical ([CH3]) + [O]C1OCOCC1F; 85.4

### COC1ON(C(C)C)C(F)C1Br

C-F: COC1ON(C(C)C)[CH]C1Br + fluorine atom ([F]); 102.8
C-H: [CH2]C(C)N1OC(OC)C(Br)C1F + hydrogen atom ([H]); 102.7
C-H: COC1ON(C(C)C)C(F)[C]1Br + hydrogen atom ([H]); 98.2
C-H: [CH2]OC1ON(C(C)C)C(F)C1Br + hydrogen atom ([H]); 97.9
C-H: COC1ON(C(C)C)[C](F)C1Br + hydrogen atom ([H]); 96.6
C-H: COC1ON([C](C)C)C(F)C1Br + hydrogen atom ([H]); 95.6
C-C: C[CH]N1OC(OC)C(Br)C1F + methyl radical ([CH3]); 86.1
C-O: methyl radical ([CH3]) + CC(C)N1OC([O])C(Br)C1F; 85.6
C-O: methoxy radical (C[O]) + CC(C)N1O[CH]C(Br)C1F; 82.0
C-N: COC1O[N]C(F)C1Br + isopropyl radical (C[CH]C); 73.1
C-Br: COC1[CH]C(F)N(C(C)C)O1 + bromine atom ([Br]); 68.5

### COC1SC2CCNC2c2n[nH]nc21

N-H: COC1SC2CCNC2C2=N[N]N=C21 + hydrogen atom ([H]); 107.7
C-H: [CH2]OC1SC2CCNC2c2n[nH]nc21 + hydrogen atom ([H]); 97.5
C-H: COC1SC2[CH]CNC2c2n[nH]nc21 + hydrogen atom ([H]); 97.2
N-H: COC1SC2CC[N]C2c2n[nH]nc21 + hydrogen atom ([H]); 95.1
C-H: COC1S[C]2CCNC2c2n[nH]nc21 + hydrogen atom ([H]); 94.5
C-H: COC1SC2C[CH]NC2c2n[nH]nc21 + hydrogen atom ([H]); 91.5
C-H: CO[C]1SC2CCNC2c2n[nH]nc21 + hydrogen atom ([H]); 86.7
C-O: methyl radical ([CH3]) + [O]C1SC2CCNC2c2n[nH]nc21; 81.9
C-H: COC1SC2CCN[C]2c2n[nH]nc21 + hydrogen atom ([H]); 81.1
C-O: methoxy radical (C[O]) + [CH]1SC2CCNC2c2n[nH]nc21; 70.7

### COC1SCC(OC(F)(F)F)C1Oc1ccnnn1

C-F: COC1SCC(O[C](F)F)C1Oc1ccnnn1 + fluorine atom ([F]); 128.2
C-H: COC1SCC(OC(F)(F)F)C1Oc1[c]cnnn1 + hydrogen atom ([H]); 113.4
C-H: COC1SCC(OC(F)(F)F)C1Oc1c[c]nnn1 + hydrogen atom ([H]); 109.4
C-O: COC1SCC(OC(F)(F)F)C1[O] + [c]1ccnnn1; 107.6
C-O: COC1SCC([O])C1Oc1ccnnn1 + F[C](F)F; 104.7
C-H: COC1SCC(OC(F)(F)F)[C]1Oc1ccnnn1 + hydrogen atom ([H]); 100.9
C-H: COC1SC[C](OC(F)(F)F)C1Oc1ccnnn1 + hydrogen atom ([H]); 99.7
C-H: [CH2]OC1SCC(OC(F)(F)F)C1Oc1ccnnn1 + hydrogen atom ([H]); 98.1
C-O: COC1SC[CH]C1Oc1ccnnn1 + [O]C(F)(F)F; 96.8
C-H: CO[C]1SCC(OC(F)(F)F)C1Oc1ccnnn1 + hydrogen atom ([H]); 94.5
C-H: COC1S[CH]C(OC(F)(F)F)C1Oc1ccnnn1 + hydrogen atom ([H]); 92.3
C-O: methyl radical ([CH3]) + [O]C1SCC(OC(F)(F)F)C1Oc1ccnnn1; 82.4
C-O: methoxy radical (C[O]) + FC(F)(F)OC1CS[CH]C1Oc1ccnnn1; 79.3
C-O: COC1[CH]C(OC(F)(F)F)CS1 + [O]c1ccnnn1; 75.6

### COC1SCCC1SC(c1csnn1)N(C)c1nnc(C(C)C)s1

C-H: COC1SCCC1SC(c1[c]snn1)N(C)c1nnc(C(C)C)s1 + hydrogen atom ([H]); 120.2
C-C: COC1SCCC1SC(c1csnn1)N(C)c1nn[c]s1 + isopropyl radical (C[CH]C); 104.9
C-H: [CH2]C(C)c1nnc(N(C)C(SC2CCSC2OC)c2csnn2)s1 + hydrogen atom ([H]); 101.9
C-N: C[N]C(SC1CCSC1OC)c1csnn1 + CC(C)c1nn[c]s1; 101.5
C-H: COC1SC[CH]C1SC(c1csnn1)N(C)c1nnc(C(C)C)s1 + hydrogen atom ([H]); 98.6
C-C: COC1SCCC1S[CH]N(C)c1nnc(C(C)C)s1 + [c]1csnn1; 97.6
C-H: [CH2]OC1SCCC1SC(c1csnn1)N(C)c1nnc(C(C)C)s1 + hydrogen atom ([H]); 97.4
C-H: CO[C]1SCCC1SC(c1csnn1)N(C)c1nnc(C(C)C)s1 + hydrogen atom ([H]); 96.0
C-H: [CH2]N(c1nnc(C(C)C)s1)C(SC1CCSC1OC)c1csnn1 + hydrogen atom ([H]); 95.1
C-H: COC1SCC[C]1SC(c1csnn1)N(C)c1nnc(C(C)C)s1 + hydrogen atom ([H]); 93.5
C-H: COC1S[CH]CC1SC(c1csnn1)N(C)c1nnc(C(C)C)s1 + hydrogen atom ([H]); 92.2
C-H: COC1SCCC1SC(c1csnn1)N(C)c1nnc([C](C)C)s1 + hydrogen atom ([H]); 86.4
C-H: COC1SCCC1S[C](c1csnn1)N(C)c1nnc(C(C)C)s1 + hydrogen atom ([H]); 83.0
C-O: methyl radical ([CH3]) + CC(C)c1nnc(N(C)C(SC2CCSC2[O])c2csnn2)s1; 80.7
C-O: methoxy radical (C[O]) + CC(C)c1nnc(N(C)C(SC2[CH]SCC2)c2csnn2)s1; 80.3
C-C: C[CH]c1nnc(N(C)C(SC2CCSC2OC)c2csnn2)s1 + methyl radical ([CH3]); 75.8
C-N: COC1SCCC1SC([N]c1nnc(C(C)C)s1)c1csnn1 + methyl radical ([CH3]); 75.4
C-S: COC1[CH]CCS1 + CC(C)c1nnc(N(C)C([S])c2csnn2)s1; 75.1
C-S: COC1SCCC1[S] + CC(C)c1nnc(N(C)[CH]c2csnn2)s1; 60.7
C-N: COC1SCCC1S[CH]c1csnn1 + C[N]c1nnc(C(C)C)s1; 60.3

### COC1SCCCC1(F)Br

C-F: COC1SCCC[C]1Br + fluorine atom ([F]); 108.1
C-H: COC1SC[CH]CC1(F)Br + hydrogen atom ([H]); 94.9
C-H: [CH2]OC1SCCCC1(F)Br + hydrogen atom ([H]); 94.4
C-H: COC1S[CH]CCC1(F)Br + hydrogen atom ([H]); 91.1
C-H: CO[C]1SCCCC1(F)Br + hydrogen atom ([H]); 88.0
C-O: methyl radical ([CH3]) + [O]C1SCCCC1(F)Br; 77.2
C-O: methoxy radical (C[O]) + FC1(Br)[CH]SCCC1; 74.1
C-Br: COC1SCCC[C]1F + bromine atom ([Br]); 65.8